Bonds broken and formed, computed (isolated molecules, 298.15 K, bond dissociation enthalpies in kcal/mol, ±0.5 kcal/mol)

O=C(O)CC=CC1CC1 + water, O → O=C(O)C(O)C=CC1CC1 + hydrogen, [H][H]; broken C-H in O=C(O)CC=CC1CC1 79.5, O-H in water, O 118.6; formed C-O in O=C(O)C(O)C=CC1CC1 74.5, H-H in hydrogen, [H][H] 104.1; ΔH 198.1 - 178.6 = 19.5 kcal/mol

CCC(Cl)=C=O + methane, C → chloromethane, CCl + CCC=C=O; broken Cl-C in CCC(Cl)=C=O 78.2, C-H in methane, C 104.7; formed Cl-C in chloromethane, CCl 83.6, C-H in CCC=C=O 101.0; ΔH 182.9 - 184.6 = -1.7 kcal/mol